Weakest bonds (calculated, isolated molecules, 298.15 K, from a machine-learned potential, ±2 kJ/mol)

molecule: weakest bond; bond dissociation enthalpy (kJ/mol)
CC(O[N+](=O)[O-])C(F)F: N-O; 170.2